Distorted molecules, computed positions (Å) and forces (eV/Å, ±0.009). Atoms in the order of the SMILES, hydrogens last

C=C[C@H](CCO)O/C=C/CO

Energy above the relaxed shape: 11.454 eV

atom  x (Å)   y (Å)   z (Å)   Fx (eV/Å)  Fy (eV/Å)  Fz (eV/Å)
C1    -0.918  1.198   2.270   -11.806    -14.362    8.029
C2    -1.238  0.180   1.484   2.224      3.390      -3.892
C3    -0.920  0.476   -0.074  -3.344     -11.248    8.267
C4    -2.016  0.764   -0.728  -13.275    -0.416     -5.517
C5    -2.048  0.790   -2.398  7.159      2.339      4.901
O6    -1.907  -0.329  -3.115  -0.255     -1.515     -0.409
O7    -0.336  -0.766  -0.646  0.865      -3.096     -1.254
C8    1.003   -1.236  -0.384  -2.978     9.664      5.914
C9    1.813   -0.579  0.532   -2.490     1.142      -1.983
C10   3.263   -1.019  0.626   -2.842     9.694      9.464
O11   3.511   -1.162  1.996   -14.166    1.346      -1.067
H12   -0.358  1.822   2.107   9.827      12.080     -3.197
H13   -1.301  0.922   3.449   1.475      1.483      -3.116
H14   -1.644  -0.764  1.626   -1.080     -1.230     0.693
H15   -0.199  0.920   -0.250  11.718     9.514      -1.793
H16   -2.879  -0.242  -0.489  2.252      2.671      -0.495
H17   -2.748  1.692   -0.354  2.531      -2.208     -0.798
H18   -2.794  1.389   -2.652  -3.457     1.966      -1.474
H19   -1.011  1.571   -2.451  -2.335     -1.788     -0.610
H20   -1.298  -0.915  -2.652  -0.004     0.144      0.046
H21   1.314   -2.047  -0.746  1.359      -6.521     -3.535
H22   1.452   0.452   0.838   0.766      -1.549     0.197
H23   3.093   -1.683  0.075   0.548      -10.749    -8.130
H24   3.686   -0.117  0.509   2.642      2.449      -2.634
H25   4.280   -1.330  2.119   14.664     -3.199     2.394

COC/C=C/c1cccc(Cl)c1

Energy above the relaxed shape: 1.895 eV

atom  x (Å)   y (Å)   z (Å)   Fx (eV/Å)  Fy (eV/Å)  Fz (eV/Å)
C1    0.204   -3.211  -3.042  -6.020     1.160      3.769
O2    0.209   -2.138  -1.973  0.034      -1.692     -2.201
C3    -1.108  -1.748  -1.668  0.825      -0.248     2.085
C4    -1.003  -0.664  -0.604  0.502      0.190      -0.144
C5    0.134   -0.164  -0.074  1.352      -2.323     -2.819
C6    0.365   0.830   0.904   -7.859     0.516      1.074
C7    1.469   1.455   1.030   8.652      2.421      0.771
C8    1.782   2.481   1.989   -4.260     -0.070     -0.065
C9    0.698   3.029   2.727   -0.399     -4.894     -3.873
C10   -0.600  2.424   2.555   0.531      -0.897     -1.416
Cl11  -1.964  2.942   3.475   0.042      0.341      0.219
C12   -0.823  1.404   1.624   4.105      0.209      0.386
H13   1.131   -3.425  -3.311  3.945      -0.868     -0.974
H14   -0.409  -4.096  -2.617  1.419      1.000      -0.482
H15   -0.438  -2.866  -3.836  0.229      0.335      -0.625
H16   -1.661  -2.593  -1.182  0.254      0.318      -0.398
H17   -1.701  -1.436  -2.512  -0.021     0.303      -0.566
H18   -1.941  -0.274  -0.295  -0.796     0.183      0.370
H19   1.090   -0.514  -0.572  -1.182     0.135      0.722
H20   2.419   1.119   0.464   -1.766     0.305      0.656
H21   2.731   2.901   2.050   1.458      0.483      0.118
H22   0.771   3.710   3.426   0.701      3.503      3.288
H23   -1.712  0.896   1.470   -1.747     -0.413     0.106

C=C[C@H](C[C@@H](C=C)[S@](C)=O)P(C)C

Energy above the relaxed shape: 3.272 eV

atom  x (Å)   y (Å)   z (Å)   Fx (eV/Å)  Fy (eV/Å)  Fz (eV/Å)
C1    -0.307  -2.110  2.024   6.984      1.882      -2.534
C2    0.727   -1.301  1.422   -2.235     -1.959     2.481
C3    0.475   0.123   1.016   -2.612     -1.201     -0.298
C4    0.703   0.193   -0.458  3.037      -1.896     -1.883
C5    -0.138  -0.736  -1.478  1.177      0.643      2.920
C6    -1.571  -0.366  -1.468  -1.752     1.211      0.127
C7    -2.053  0.926   -1.530  2.477      -6.526     0.150
S8    0.546   -0.600  -3.112  3.972      -2.182     -0.060
C9    -0.472  -1.970  -3.861  -1.390     1.030      5.929
O10   2.070   -1.153  -2.958  -4.153     1.404      -0.580
P11   1.383   1.380   1.989   1.586      -2.984     1.784
C12   0.458   1.189   3.649   2.345      -0.204     -2.737
C13   0.789   2.864   1.323   -2.631     1.608      4.296
H14   0.064   -3.025  2.401   -0.337     -1.020     0.262
H15   -1.199  -1.710  2.255   -3.056     1.106      0.585
H16   1.783   -1.685  1.331   -1.305     0.263      -0.015
H17   -0.632  0.293   1.148   0.698      0.029      0.271
H18   0.697   1.173   -0.797  -0.328     2.006      -0.781
H19   1.818   -0.119  -0.593  -1.727     0.371      -0.159
H20   0.137   -1.733  -1.089  -0.722     0.030      -0.574
H21   -2.341  -1.155  -1.372  0.667      0.343      -0.180
H22   -1.430  1.684   -1.529  2.644      3.798      -0.176
H23   -3.031  0.985   -1.461  -4.509     0.931      0.137
H24   -0.195  -1.967  -4.789  1.651      -0.559     -5.328
H25   -0.364  -2.898  -3.284  0.345      0.333      -0.408
H26   -1.504  -1.628  -3.777  -0.011     0.002      -0.083
H27   0.588   0.183   3.960   0.434      -0.696     0.600
H28   -0.531  1.320   3.383   -2.242     0.935      0.197
H29   1.026   1.921   4.163   -0.363     0.614      1.345
H30   1.268   2.937   0.450   1.378      1.016      -3.491
H31   1.105   3.660   2.074   -0.311     -0.693     -1.266
H32   -0.312  2.845   1.305   0.287      0.361      -0.528

C=C[C@H](CC(=O)O)C[C@@H](S)C=C

Energy above the relaxed shape: 2.492 eV

atom  x (Å)   y (Å)   z (Å)   Fx (eV/Å)  Fy (eV/Å)  Fz (eV/Å)
C1    1.028   1.486   2.094   -0.019     0.982      -0.117
C2    0.870   1.543   0.765   -0.447     -2.867     0.976
C3    0.649   0.228   -0.023  2.186      2.813      -2.961
C4    1.943   0.161   -1.074  -5.959     1.627      -2.974
C5    1.930   -1.100  -1.864  -1.178     -4.371     3.587
O6    1.314   -2.170  -1.392  2.833      4.641      -3.259
O7    2.827   -1.098  -2.881  -1.423     1.175      1.369
C8    -0.679  0.291   -0.792  1.716      2.843      -1.362
C9    -1.796  0.185   0.131   -2.298     -0.671     0.166
S10   -3.440  0.219   -0.836  0.605      -0.238     0.699
C11   -1.775  -1.175  0.766   -1.552     7.775      9.429
C12   -1.942  -1.239  2.171   0.836      -2.229     -2.678
H13   1.010   0.583   2.672   0.020      -0.457     -0.174
H14   1.150   2.383   2.684   0.054      0.162      -0.058
H15   0.820   2.461   0.229   0.088      0.506      -0.355
H16   0.669   -0.683  0.488   0.256      -0.968     1.435
H17   1.779   1.003   -1.930  0.550      -1.483     2.181
H18   2.829   0.309   -0.609  2.762      0.422      1.430
H19   2.762   -1.976  -3.175  0.262      -2.125     -1.145
H20   -0.746  1.295   -1.356  0.228      -1.309     0.705
H21   -0.736  -0.463  -1.532  0.006      -0.920     -0.726
H22   -1.843  1.017   0.845   0.076      -0.531     -0.031
H23   -3.153  1.284   -1.571  0.113      0.302      -0.211
H24   -1.736  -1.948  0.255   0.506      -7.047     -4.890
H25   -1.974  -0.389  2.809   -0.135     0.789      0.035
H26   -1.925  -2.219  2.742   -0.087     1.180      -1.068